Distorted molecules: computed positions (Å) and forces (eV/Å, ±0.009); atoms in the order of the SMILES, hydrogens last

## c1cc([C@@H]2CC[C@H](C3CCC3)C2)ccn1

Energy above the relaxed shape: 0.716 eV

C1: at (2.807, 0.677, 3.174); force (0.590, 1.187, -2.489)
C2: at (2.051, 0.285, 2.057); force (0.197, -0.837, 0.824)
C3: at (1.002, -0.643, 2.228); force (0.935, 1.012, 2.560)
C4: at (0.193, -1.079, 1.099); force (-0.877, -2.117, -0.364)
C5: at (1.066, -1.719, -0.033); force (-1.236, 0.255, -1.303)
C6: at (0.757, -0.859, -1.330); force (0.510, 0.099, 1.887)
C7: at (-0.634, -0.299, -1.067); force (-0.679, -0.934, 0.471)
C8: at (-1.064, 0.830, -1.962); force (2.415, 1.030, 0.525)
C9: at (-2.459, 1.391, -1.886); force (-1.326, -1.406, -0.865)
C10: at (-2.367, 1.554, -3.433); force (-2.637, 2.718, -0.500)
C11: at (-1.249, 0.592, -3.479); force (0.778, -1.130, 0.619)
C12: at (-0.589, 0.059, 0.459); force (-0.859, -1.783, -1.745)
C13: at (0.752, -1.025, 3.580); force (1.027, 0.694, -1.045)
C14: at (1.589, -0.529, 4.615); force (-2.639, -1.495, -1.414)
N15: at (2.556, 0.301, 4.389); force (1.337, 0.579, 2.023)
H16: at (3.660, 1.384, 3.027); force (-0.787, -0.682, 0.157)
H17: at (2.366, 0.582, 1.076); force (-0.020, 0.288, -0.311)
H18: at (-0.515, -1.897, 1.468); force (0.700, 1.156, -0.451)
H19: at (2.112, -1.724, 0.216); force (0.386, -0.097, 0.051)
H20: at (0.727, -2.748, -0.244); force (0.268, 0.346, 0.317)
H21: at (0.892, -1.427, -2.230); force (-0.099, -0.167, -0.476)
H22: at (1.453, -0.020, -1.320); force (0.170, 0.127, -0.280)
H23: at (-1.346, -1.150, -1.206); force (0.202, 0.496, 0.147)
H24: at (-0.309, 1.673, -1.810); force (-0.823, -0.806, -0.230)
H25: at (-2.686, 2.229, -1.263); force (-0.020, 0.529, 0.302)
H26: at (-3.181, 0.566, -1.669); force (0.440, 0.557, 0.026)
H27: at (-3.329, 1.427, -4.029); force (1.299, -0.183, 0.637)
H28: at (-2.037, 2.598, -3.651); force (-0.042, -0.716, 0.053)
H29: at (-1.618, -0.425, -3.580); force (0.083, -0.234, -0.384)
H30: at (-0.408, 0.794, -4.131); force (0.033, -0.156, -0.141)
H31: at (-0.086, 0.966, 0.548); force (0.946, 1.653, 0.332)
H32: at (-1.576, 0.151, 0.877); force (-0.400, 0.163, 0.202)
H33: at (-0.054, -1.706, 3.771); force (-0.216, -0.228, 0.271)
H34: at (1.329, -0.845, 5.605); force (0.347, 0.081, 0.593)

## CS[C@@H](Oc1ccccc1)c1ccccc1

Energy above the relaxed shape: 1.044 eV

C1: at (1.189, -1.525, -1.946); force (-0.029, -0.019, -0.012)
S2: at (-0.554, -1.092, -1.814); force (0.016, 0.007, -0.012)
C3: at (-0.431, 0.240, -0.576); force (-0.007, -0.034, 0.012)
O4: at (-0.047, -0.235, 0.693); force (0.027, -0.003, 0.014)
C5: at (-0.937, -0.969, 1.429); force (-0.045, -0.008, -0.018)
C6: at (-0.439, -1.446, 2.640); force (-0.005, 0.009, -0.001)
C7: at (-1.256, -2.179, 3.485); force (-0.008, -0.021, 0.006)
C8: at (-2.576, -2.448, 3.129); force (0.008, 0.004, 0.017)
C9: at (-3.061, -1.975, 1.920); force (-0.025, -0.002, -0.017)
C10: at (-2.252, -1.236, 1.059); force (0.049, 0.003, 0.017)
C11: at (0.548, 1.307, -0.993); force (0.011, 0.090, -0.088)
C12: at (1.718, 1.549, -0.279); force (0.277, -0.017, 0.248)
C13: at (2.607, 2.532, -0.708); force (3.398, 0.674, 2.115)
C14: at (2.333, 3.280, -1.846); force (0.376, 0.135, 0.143)
C15: at (1.162, 3.039, -2.560); force (-0.071, -0.064, 0.029)
C16: at (0.277, 2.058, -2.138); force (0.013, -0.012, 0.027)
H17: at (1.763, -0.708, -2.375); force (0.012, 0.017, -0.006)
H18: at (1.240, -2.391, -2.601); force (0.001, 0.007, 0.008)
H19: at (1.585, -1.791, -0.969); force (0.008, -0.004, 0.014)
H20: at (-1.437, 0.666, -0.535); force (0.002, 0.009, -0.003)
H21: at (0.587, -1.227, 2.900); force (0.014, 0.003, 0.007)
H22: at (-0.861, -2.544, 4.423); force (-0.004, 0.011, -0.010)
H23: at (-3.213, -3.022, 3.786); force (0.001, -0.004, -0.002)
H24: at (-4.080, -2.185, 1.626); force (0.009, 0.007, 0.008)
H25: at (-2.651, -0.903, 0.115); force (-0.004, 0.004, -0.008)
H26: at (1.928, 0.974, 0.609); force (-0.019, 0.002, -0.012)
H27: at (3.785, 2.766, 0.022); force (-3.985, -0.788, -2.477)
H28: at (3.024, 4.042, -2.174); force (-0.023, -0.006, -0.011)
H29: at (0.940, 3.617, -3.447); force (0.024, 0.003, 0.019)
H30: at (-0.622, 1.859, -2.704); force (-0.018, -0.004, -0.011)

## C=CCc1ccc(C(=O)O)cc1

Energy above the relaxed shape: 4.431 eV

C1: at (-0.730, -2.982, -0.023); force (-2.842, -3.259, 2.217)
C2: at (-1.306, -2.535, 1.122); force (-1.728, -0.726, -0.763)
C3: at (-1.333, -1.033, 1.583); force (1.152, -4.708, 1.838)
C4: at (-0.675, -0.077, 0.740); force (3.532, -3.136, 4.598)
C5: at (0.685, -0.030, 1.031); force (4.713, 3.689, -2.749)
C6: at (1.525, 0.871, 0.187); force (-13.709, -3.845, -1.889)
C7: at (0.860, 1.586, -0.907); force (3.234, -2.724, 4.312)
C8: at (1.552, 2.410, -1.792); force (8.295, -3.077, 9.100)
O9: at (1.115, 2.841, -2.689); force (-4.483, 5.838, -11.276)
O10: at (2.964, 2.618, -1.380); force (-1.970, 0.062, -1.143)
C11: at (-0.405, 1.400, -1.138); force (-6.362, -2.177, 1.470)
C12: at (-1.228, 0.556, -0.223); force (2.663, 4.150, -4.954)
H13: at (-0.295, -2.259, -0.596); force (1.604, 1.267, -1.850)
H14: at (-0.969, -4.084, -0.378); force (0.920, 2.588, 0.636)
H15: at (-2.095, -3.220, 1.677); force (2.041, 1.383, -0.836)
H16: at (-0.969, -1.231, 2.628); force (0.340, 1.253, -0.742)
H17: at (-2.315, -0.899, 1.742); force (-3.681, 1.027, 0.267)
H18: at (1.279, -0.513, 1.828); force (-1.169, 0.003, -0.331)
H19: at (2.347, 1.122, 0.435); force (10.750, 2.663, 2.899)
H20: at (3.315, 3.180, -2.097); force (-0.117, -0.315, 0.479)
H21: at (-0.989, 1.867, -1.911); force (0.419, 0.241, -0.354)
H22: at (-2.190, 0.371, -0.414); force (-3.605, -0.201, -0.928)

## COc1ccc([C@@](N)(O)CC(F)(F)F)cc1

Energy above the relaxed shape: 1.875 eV

C1: at (-2.897, 1.751, -3.510); force (1.614, 4.111, 1.727)
O2: at (-1.638, 1.173, -3.517); force (1.678, -1.258, 0.186)
C3: at (-1.074, 0.847, -2.312); force (-1.301, 1.649, 3.278)
C4: at (-1.642, 1.217, -1.019); force (0.792, -0.759, -1.170)
C5: at (-1.001, 0.873, 0.190); force (2.547, -0.940, -3.274)
C6: at (0.272, 0.261, 0.145); force (-0.408, -1.324, -0.453)
C7: at (0.932, -0.190, 1.501); force (1.290, 0.969, -4.686)
N8: at (2.339, 0.035, 1.271); force (1.551, 1.325, 0.455)
O9: at (0.382, 0.618, 2.425); force (-1.407, 0.833, 0.255)
C10: at (0.784, -1.676, 1.650); force (-4.230, -1.612, -1.677)
C11: at (1.390, -2.401, 2.747); force (0.525, 0.253, 4.009)
F12: at (2.730, -2.458, 2.731); force (-0.329, -0.238, -0.494)
F13: at (1.095, -1.799, 3.965); force (0.281, 1.047, -0.483)
F14: at (0.906, -3.603, 3.004); force (0.127, -1.024, -1.432)
C15: at (0.850, -0.103, -1.135); force (-0.954, 1.009, 4.074)
C16: at (0.188, 0.274, -2.225); force (-0.154, -0.822, -5.828)
H17: at (-3.152, 2.003, -4.510); force (-0.332, -0.263, -0.784)
H18: at (-3.579, 1.159, -2.990); force (-1.384, -0.860, 0.637)
H19: at (-2.771, 2.824, -2.952); force (-0.702, -2.307, -1.055)
H20: at (-2.551, 1.764, -0.950); force (-0.662, 0.212, -0.114)
H21: at (-1.330, 1.089, 1.132); force (-1.367, 0.764, 1.947)
H22: at (2.584, 1.041, 1.219); force (-0.879, -0.608, -0.523)
H23: at (2.871, -0.186, 2.093); force (0.277, -0.807, 0.474)
H24: at (0.734, 0.271, 3.198); force (0.525, -0.350, 2.925)
H25: at (1.074, -2.213, 0.730); force (0.081, 0.572, 0.244)
H26: at (-0.388, -1.892, 1.706); force (2.399, 0.374, 0.146)
H27: at (1.790, -0.578, -1.171); force (0.840, -0.412, -0.090)
H28: at (0.608, 0.000, -3.265); force (-0.418, 0.466, 1.711)

## COC(=O)/C=C/C(O)O

Energy above the relaxed shape: 0.856 eV

C1: at (1.220, 3.137, 1.099); force (-2.577, -0.778, 4.857)
O2: at (0.701, 1.811, 1.198); force (-1.114, -0.262, -0.223)
C3: at (0.294, 1.282, 0.001); force (1.600, 0.098, 2.339)
O4: at (0.500, 1.851, -1.013); force (-0.250, 0.801, -2.090)
C5: at (-0.204, -0.068, 0.203); force (-1.034, -1.027, -0.130)
C6: at (-0.525, -0.823, -0.865); force (-0.208, 1.152, 1.677)
C7: at (-1.131, -2.140, -0.751); force (3.137, -3.888, 0.831)
O8: at (-1.114, -2.652, 0.576); force (-0.704, 1.679, 0.098)
O9: at (-0.253, -3.120, -1.442); force (-1.118, 0.852, -0.767)
H10: at (0.584, 3.816, 0.652); force (-1.588, 1.101, -0.988)
H11: at (2.055, 3.085, 0.603); force (4.748, 0.015, -2.658)
H12: at (1.390, 3.452, 2.167); force (-0.063, -0.333, -1.197)
H13: at (-0.394, -0.397, 1.229); force (0.168, 0.059, -0.521)
H14: at (-0.376, -0.438, -1.842); force (0.105, 0.232, -0.762)
H15: at (-2.042, -2.302, -1.251); force (-1.313, 0.241, -0.462)
H16: at (-1.485, -3.533, 0.562); force (-0.038, -0.094, -0.245)
H17: at (0.640, -2.961, -1.146); force (0.245, 0.152, 0.243)

## C1=N[C@@H]1C1CC1

Energy above the relaxed shape: 2.926 eV

C1: at (-0.336, -2.060, -0.518); force (7.467, -11.857, -1.004)
N2: at (-0.825, -1.287, -1.248); force (-3.618, 4.789, -4.221)
C3: at (-0.723, -1.085, 0.278); force (5.956, 6.432, -0.602)
C4: at (0.078, 0.157, 0.695); force (2.556, -1.723, 1.020)
C5: at (-0.237, 1.520, 0.269); force (4.123, 1.781, 4.553)
C6: at (0.897, 0.943, -0.416); force (3.549, -1.928, 2.334)
H7: at (0.359, -3.048, -0.824); force (-1.954, 2.414, 1.495)
H8: at (-1.512, -1.028, 0.739); force (-8.540, -0.535, 4.569)
H9: at (0.591, 0.048, 1.738); force (-0.808, 0.222, -2.114)
H10: at (0.039, 2.337, 0.992); force (-0.963, -0.840, -0.871)
H11: at (-1.030, 1.569, -0.267); force (-5.100, 1.053, -3.262)
H12: at (2.014, 1.033, -0.040); force (-2.553, 0.511, -1.053)
H13: at (0.785, 0.578, -1.400); force (-0.115, -0.317, -0.844)